# Calculated enthalpies of homolysis (isolated molecules, 298.15 K, from a machine-learned potential, ±0.4 kcal/mol)

## CSCOC(C)=S

bond	radicals formed	enthalpy of homolysis (kcal/mol)
C-S	methyl radical, [CH3] + CC(=S)OC[S]	69.9
C-S	C[S] + [CH2]OC(C)=S	71.8
C-O	[CH2]SC + CC([O])=S	55.9
C-O	CSC[O] + C[C]=S	92.4
C-C	CSCO[C]=S + methyl radical, [CH3]	89.8
C-H	[CH2]SCOC(C)=S + hydrogen atom, [H]	95.5
C-H	CS[CH]OC(C)=S + hydrogen atom, [H]	94.3
C-H	[CH2]C(=S)OCSC + hydrogen atom, [H]	90.9

## N#CCC(=S)OCCl

bond	radicals formed	enthalpy of homolysis (kcal/mol)
C-C	[C]#N + [CH2]C(=S)OCCl	104.5
C-C	[CH2]C#N + S=[C]OCCl	79.8
C-O	N#CC[C]=S + [O]CCl	91.8
C-O	N#CCC([O])=S + [CH2]Cl	60.4
C-Cl	[CH2]OC(=S)CC#N + chlorine atom, [Cl]	81.5
C-H	N#C[CH]C(=S)OCCl + hydrogen atom, [H]	84.4
C-H	N#CCC(=S)O[CH]Cl + hydrogen atom, [H]	98.6